Isomers, calculated (gas phase, 298.15 K, ±0.3 kcal/mol):

C13H13NO2:

isomer: relative enthalpy (kcal/mol)
C/N=C(\COc1ccccc1)c1ccco1: 0.6
C/N=C(/COc1ccccc1)c1ccco1: 0.0

C12H14O3:

O=C(/C=C\Oc1ccccc1)CCCO: 2.2
O=C(/C=C/Oc1ccccc1)CCCO: 0.0